# Conformers, calculated (gas phase, atoms numbered as in the SMILES, hydrogens last, machine-learned potential, ±0.004 eV)

## NC[C@@]1(NO)OC[C@@H](CN(C(=O)O)C2CCNCC2)[C@@H]1C(=O)O

| conformer | shape | energy above the lowest (eV) |
| --- | --- | --- |
| 1 | H24-N1-C2-C3 66°; N1-C2-C3-N4 -55°; C2-C3-N4-O5 -32°; C3-N4-O5-H29 -96°; C7-C8-C9-N10 -178°; N10 on C14 equatorial | 0.000 |
| 2 | H24-N1-C2-C3 -74°; N1-C2-C3-N4 58°; C2-C3-N4-O5 69°; C3-N4-O5-H29 48°; C7-C8-C9-N10 -74°; hydrogen bond O5-H···O6 2.13 Å; hydrogen bond O23-H···N1 1.76 Å | 0.009 |
| 3 | H24-N1-C2-C3 52°; N1-C2-C3-N4 47°; C2-C3-N4-O5 41°; C3-N4-O5-H29 109°; C7-C8-C9-N10 -67°; N10 on C14 equatorial; hydrogen bond N4-H···O22 2.08 Å | 0.081 |
| 4 | H24-N1-C2-C3 48°; N1-C2-C3-N4 -167°; C2-C3-N4-O5 -63°; C3-N4-O5-H29 120°; C7-C8-C9-N10 59°; N10 on C14 equatorial | 0.132 |
| 5 | H24-N1-C2-C3 57°; N1-C2-C3-N4 -57°; C2-C3-N4-O5 -70°; C3-N4-O5-H29 123°; C7-C8-C9-N10 -65°; N10 on C14 equatorial | 0.181 |

## NC[C@@]1(NO)OC[C@@H](CN(C(=O)O)C2CCNCC2)[C@H]1C(=O)O

| conformer | shape | energy above the lowest (eV) |
| --- | --- | --- |
| 1 | H24-N1-C2-C3 58°; N1-C2-C3-N4 -174°; C2-C3-N4-O5 -59°; C3-N4-O5-H29 -123°; C7-C8-C9-N10 -58°; N10 on C14 equatorial; hydrogen bond O23-H···N1 1.69 Å | 0.000 |
| 2 | H24-N1-C2-C3 83°; N1-C2-C3-N4 56°; C2-C3-N4-O5 -165°; C3-N4-O5-H29 -117°; C7-C8-C9-N10 -159°; N10 on C14 equatorial; hydrogen bond N4-H···N1 2.22 Å | 0.088 |
| 3 | H24-N1-C2-C3 -51°; N1-C2-C3-N4 -53°; C2-C3-N4-O5 -45°; C3-N4-O5-H29 -128°; C7-C8-C9-N10 -175°; N10 on C14 equatorial | 0.134 |
| 4 | H24-N1-C2-C3 55°; N1-C2-C3-N4 -76°; C2-C3-N4-O5 52°; C3-N4-O5-H29 108°; C7-C8-C9-N10 -158°; N10 on C14 equatorial; hydrogen bond N1-H···O5 2.21 Å | 0.178 |
| 5 | H24-N1-C2-C3 64°; N1-C2-C3-N4 -171°; C2-C3-N4-O5 -50°; C3-N4-O5-H29 -130°; C7-C8-C9-N10 -70° | 0.402 |

## NC[C@@]1(NO)OC[C@H](CN(C(=O)O)C2CCNCC2)[C@@H]1C(=O)O

| conformer | shape | energy above the lowest (eV) |
| --- | --- | --- |
| 1 | H24-N1-C2-C3 61°; N1-C2-C3-N4 51°; C2-C3-N4-O5 61°; C3-N4-O5-H29 50°; C7-C8-C9-N10 71°; N10 on C14 equatorial; hydrogen bond N4-H···O22 2.21 Å; hydrogen bond O5-H···O6 2.24 Å | 0.000 |
| 2 | H24-N1-C2-C3 -172°; N1-C2-C3-N4 176°; C2-C3-N4-O5 61°; C3-N4-O5-H29 -125°; C7-C8-C9-N10 68°; N10 on C14 equatorial; hydrogen bond N4-H···O22 2.26 Å | 0.035 |
| 3 | H24-N1-C2-C3 -167°; N1-C2-C3-N4 -179°; C2-C3-N4-O5 -80°; C3-N4-O5-H29 125°; C7-C8-C9-N10 152°; N10 on C14 equatorial | 0.059 |
| 4 | H24-N1-C2-C3 57°; N1-C2-C3-N4 -67°; C2-C3-N4-O5 178°; C3-N4-O5-H29 -98°; C7-C8-C9-N10 76°; N10 on C14 equatorial | 0.077 |
| 5 | H24-N1-C2-C3 -171°; N1-C2-C3-N4 -179°; C2-C3-N4-O5 174°; C3-N4-O5-H29 -103°; C7-C8-C9-N10 166°; N10 on C14 equatorial | 0.128 |

## NC[C@@]1(NO)OC[C@H](CN(C(=O)O)C2CCNCC2)[C@H]1C(=O)O

| conformer | shape | energy above the lowest (eV) |
| --- | --- | --- |
| 1 | H24-N1-C2-C3 -89°; N1-C2-C3-N4 179°; C2-C3-N4-O5 -178°; C3-N4-O5-H29 -103°; C7-C8-C9-N10 -60°; N10 on C14 equatorial | 0.000 |
| 2 | H24-N1-C2-C3 69°; N1-C2-C3-N4 -175°; C2-C3-N4-O5 55°; C3-N4-O5-H29 97°; C7-C8-C9-N10 -176°; N10 on C14 equatorial | 0.056 |
| 3 | H24-N1-C2-C3 155°; N1-C2-C3-N4 48°; C2-C3-N4-O5 42°; C3-N4-O5-H29 106°; C7-C8-C9-N10 -62° | 0.133 |
| 4 | H24-N1-C2-C3 -50°; N1-C2-C3-N4 -56°; C2-C3-N4-O5 -53°; C3-N4-O5-H29 -126°; C7-C8-C9-N10 -174°; N10 on C14 axial | 0.148 |
| 5 | H24-N1-C2-C3 -94°; N1-C2-C3-N4 -176°; C2-C3-N4-O5 67°; C3-N4-O5-H29 49°; C7-C8-C9-N10 70°; N10 on C14 equatorial; hydrogen bond O5-H···O6 2.17 Å | 0.180 |

## NC[C@@]1(O)CCCC[C@@H]1/N=C(/NO)c1ncncn1

| conformer | shape | energy above the lowest (eV) |
| --- | --- | --- |
| 1 | H20-N1-C2-C3 55°; N1-C2-C3-O4 -59°; C2-C3-O4-H24 -79°; C8-C9-N10-C11 136°; N10-C11-N12-O13 11°; C2 on C3 axial; O4 on C3 equatorial; N10 on C9 axial; hydrogen bond O4-H···N19 2.01 Å; hydrogen bond O13-H···N10 1.88 Å | 0.000 |
| 2 | H20-N1-C2-C3 -47°; N1-C2-C3-O4 57°; C2-C3-O4-H24 -173°; C8-C9-N10-C11 96°; N10-C11-N12-O13 -12°; C2 on C3 axial; O4 on C3 equatorial; N10 on C9 axial; hydrogen bond O13-H···N10 1.89 Å | 0.000 |
| 3 | H20-N1-C2-C3 -70°; N1-C2-C3-O4 -62°; C2-C3-O4-H24 159°; C8-C9-N10-C11 152°; N10-C11-N12-O13 -12°; C2 on C3 axial; O4 on C3 equatorial; N10 on C9 axial; hydrogen bond O13-H···N10 1.89 Å | 0.004 |
| 4 | H20-N1-C2-C3 84°; N1-C2-C3-O4 53°; C2-C3-O4-H24 -40°; C8-C9-N10-C11 81°; N10-C11-N12-O13 12°; C2 on C3 axial; O4 on C3 equatorial; N10 on C9 axial; hydrogen bond O4-H···N1 2.15 Å; hydrogen bond O13-H···N10 1.87 Å | 0.092 |
| 5 | H20-N1-C2-C3 -69°; N1-C2-C3-O4 -57°; C2-C3-O4-H24 -176°; C8-C9-N10-C11 106°; N10-C11-N12-O13 141°; C2 on C3 axial; O4 on C3 equatorial; N10 on C9 axial | 0.118 |

## NC[C@@]1(O)CCCC[C@@H]1/N=C(\NO)c1ncncn1

| conformer | shape | energy above the lowest (eV) |
| --- | --- | --- |
| 1 | H20-N1-C2-C3 -175°; N1-C2-C3-O4 176°; C2-C3-O4-H24 -80°; C8-C9-N10-C11 139°; N10-C11-N12-O13 154°; C2 on C3 equatorial; O4 on C3 axial; N10 on C9 equatorial; hydrogen bond O4-H···N10 2.23 Å; hydrogen bond N12-H···N1 2.00 Å | 0.000 |
| 2 | H20-N1-C2-C3 51°; N1-C2-C3-O4 -56°; C2-C3-O4-H24 -75°; C8-C9-N10-C11 86°; N10-C11-N12-O13 143°; C2 on C3 equatorial; O4 on C3 axial; N10 on C9 equatorial; hydrogen bond O4-H···N10 2.17 Å | 0.136 |
| 3 | H20-N1-C2-C3 173°; N1-C2-C3-O4 177°; C2-C3-O4-H24 -85°; C8-C9-N10-C11 143°; N10-C11-N12-O13 -26°; hydrogen bond O4-H···N10 2.08 Å; hydrogen bond O13-H···N1 1.82 Å | 0.172 |
| 4 | H20-N1-C2-C3 53°; N1-C2-C3-O4 176°; C2-C3-O4-H24 -72°; C8-C9-N10-C11 86°; N10-C11-N12-O13 141°; C2 on C3 equatorial; O4 on C3 axial; N10 on C9 equatorial; hydrogen bond O4-H···N10 2.23 Å; hydrogen bond O13-H···N19 2.27 Å | 0.181 |
| 5 | H20-N1-C2-C3 -170°; N1-C2-C3-O4 65°; C2-C3-O4-H24 -91°; C8-C9-N10-C11 101°; N10-C11-N12-O13 -38°; C2 on C3 equatorial; O4 on C3 axial; N10 on C9 equatorial; hydrogen bond O4-H···N10 2.01 Å; hydrogen bond N12-H···N15 2.13 Å | 0.199 |